Deprotonation enthalpy by substituent, computed (isolated molecules, 298.15 K, ±0.5 kcal/mol):

| substituent | molecule | product | deprotonation enthalpy (kcal/mol) |
| --- | --- | --- | --- |
| nitro | CC(CCO)C[N+](=O)[O-] | CC([CH-][N+](=O)[O-])CCO | 343.5 |
| formyl | CC(CC=O)CCO | CC([CH-]C=O)CCO | 349.3 |
| acetyl | CC(=O)CC(C)CCO | CC(=O)[CH-]C(C)CCO | 356.2 |
| carboxy | CC(CCO)CC(=O)O | CC([CH-]C(=O)O)CCO | 358.9 |
| methoxycarbonyl | COC(=O)CC(C)CCO | COC(=O)[CH-]C(C)CCO | 359.7 |
| methylsulfonyl | CC(CCO)CS(C)(=O)=O | CC([CH-]S(C)(=O)=O)CCO | 361.7 |
| carbamoyl | CC(CCO)CC(N)=O | CC([CH-]C(N)=O)CCO | 362.1 |
| cyano | CC(CC#N)CCO | CC([CH-]C#N)CCO | 368.8 |